**Bond dissociation enthalpies (computed, isolated molecules, 298.15 K, some bonds left out, ±0.02 eV)**

CC(=O)OCC(=O)c1cccc(S)c1:

| bond | radicals formed | bond dissociation enthalpy (eV) |
| --- | --- | --- |
| S-H | CC(=O)OCC(=O)c1cccc([S])c1 + [H] (hydrogen atom) | 3.516 |
| C-O | CC([O])=O + [CH2]C(=O)c1cccc(S)c1 | 3.526 |
| C-C | [CH2]OC(C)=O + O=[C]c1cccc(S)c1 | 3.560 |
| C-S | CC(=O)OCC(=O)c1c[c]ccc1 + [SH] (sulfanyl radical) | 3.808 |
| C-H | CC(=O)O[CH]C(=O)c1cccc(S)c1 + [H] (hydrogen atom) | 3.915 |
| C-C | [CH3] (methyl radical) + O=[C]OCC(=O)c1cccc(S)c1 | 4.172 |
| C-C | CC(=O)OC[C]=O + Sc1c[c]ccc1 | 4.267 |
| C-H | [CH2]C(=O)OCC(=O)c1cccc(S)c1 + [H] (hydrogen atom) | 4.286 |
| C-O | C[C]=O (acetyl radical) + [O]CC(=O)c1cccc(S)c1 | 4.364 |
| C-H | CC(=O)OCC(=O)c1[c]ccc(S)c1 + [H] (hydrogen atom) | 4.872 |
| C-H | CC(=O)OCC(=O)c1[c]c(S)ccc1 + [H] (hydrogen atom) | 4.881 |
| C-H | CC(=O)OCC(=O)c1c[c]cc(S)c1 + [H] (hydrogen atom) | 4.905 |
| C-H | CC(=O)OCC(=O)c1cc[c]c(S)c1 + [H] (hydrogen atom) | 4.914 |

COCC(=O)N(C)CC(=O)O:

| bond | radicals formed | bond dissociation enthalpy (eV) |
| --- | --- | --- |
| C-O | C[O] (methoxy radical) + [CH2]C(=O)N(C)CC(=O)O | 3.504 |
| C-C | [CH2]OC + CN([C]=O)CC(=O)O | 3.568 |
| C-O | [CH3] (methyl radical) + CN(CC(=O)O)C(=O)C[O] | 3.666 |
| C-C | [CH2]N(C)C(=O)COC + O=[C]O | 3.700 |
| C-N | C[N]C(=O)COC + [CH2]C(=O)O | 3.741 |
| C-H | COCC(=O)N(C)[CH]C(=O)O + [H] (hydrogen atom) | 3.794 |
| C-H | CO[CH]C(=O)N(C)CC(=O)O + [H] (hydrogen atom) | 3.893 |
| C-N | COC[C]=O + C[N]CC(=O)O | 3.940 |
| C-N | COCC(=O)[N]CC(=O)O + [CH3] (methyl radical) | 4.003 |
| C-H | [CH2]N(CC(=O)O)C(=O)COC + [H] (hydrogen atom) | 4.115 |
| C-H | [CH2]OCC(=O)N(C)CC(=O)O + [H] (hydrogen atom) | 4.219 |
| C-O | COCC(=O)N(C)C[C]=O + [OH] (hydroxyl radical) | 4.747 |
| O-H | COCC(=O)N(C)CC([O])=O + [H] (hydrogen atom) | 4.804 |

CC(=O)C1CCC(C(=O)O)C1:

| bond | radicals formed | bond dissociation enthalpy (eV) |
| --- | --- | --- |
| C-C | C[C]=O (acetyl radical) + O=C(O)C1C[CH]CC1 | 3.514 |
| C-C | [CH3] (methyl radical) + O=[C]C1CCC(C(=O)O)C1 | 3.673 |
| C-H | CC(=O)[C]1CCC(C(=O)O)C1 + [H] (hydrogen atom) | 3.790 |
| C-H | CC(=O)C1CC[C](C(=O)O)C1 + [H] (hydrogen atom) | 3.881 |
| C-C | CC(=O)C1C[CH]CC1 + O=[C]O | 3.921 |
| C-H | [CH2]C(=O)C1CCC(C(=O)O)C1 + [H] (hydrogen atom) | 4.178 |
| C-H | CC(=O)C1[CH]CC(C(=O)O)C1 + [H] (hydrogen atom) | 4.207 |
| C-H | CC(=O)C1C[CH]C(C(=O)O)C1 + [H] (hydrogen atom) | 4.218 |
| C-H | CC(=O)C1[CH]C(C(=O)O)CC1 + [H] (hydrogen atom) | 4.245 |
| O-H | CC(=O)C1CCC(C([O])=O)C1 + [H] (hydrogen atom) | 4.731 |
| C-O | CC(=O)C1CCC([C]=O)C1 + [OH] (hydroxyl radical) | 4.735 |

C#Cc1cc2cccc(N)c2[nH]1:

| bond | radicals formed | bond dissociation enthalpy (eV) |
| --- | --- | --- |
| N-H | C#Cc1cc2cccc([NH])c2[nH]1 + [H] (hydrogen atom) | 3.663 |
| N-H | C#CC1=Cc2cccc(N)c2[N]1 + [H] (hydrogen atom) | 3.749 |
| C-N | C#Cc1cc2ccc[c]c2[nH]1 + [NH2] (amino radical) | 4.507 |
| C-H | C#Cc1cc2c[c]cc(N)c2[nH]1 + [H] (hydrogen atom) | 4.896 |
| C-H | C#Cc1cc2cc[c]c(N)c2[nH]1 + [H] (hydrogen atom) | 4.924 |
| C-H | C#Cc1cc2[c]ccc(N)c2[nH]1 + [H] (hydrogen atom) | 4.946 |
| C-H | C#Cc1[c]c2cccc(N)c2[nH]1 + [H] (hydrogen atom) | 5.221 |
| C-H | [C]#Cc1cc2cccc(N)c2[nH]1 + [H] (hydrogen atom) | 5.323 |
| C-C | [C]#C + Nc1cccc2c[c][nH]c12 | 6.367 |

COC(=O)c1cccc(C2CC2)c1:

| bond | radicals formed | bond dissociation enthalpy (eV) |
| --- | --- | --- |
| C-O | [CH3] (methyl radical) + [O]C(=O)c1cccc(C2CC2)c1 | 3.788 |
| C-H | COC(=O)c1cccc([C]2CC2)c1 + [H] (hydrogen atom) | 4.258 |
| C-H | [CH2]OC(=O)c1cccc(C2CC2)c1 + [H] (hydrogen atom) | 4.296 |
| C-O | C[O] (methoxy radical) + O=[C]c1cccc(C2CC2)c1 | 4.356 |
| C-C | CO[C]=O + [c]1cccc(C2CC2)c1 | 4.681 |
| C-H | COC(=O)c1cccc(C2[CH]C2)c1 + [H] (hydrogen atom) | 4.696 |
| C-H | COC(=O)c1cc[c]c(C2CC2)c1 + [H] (hydrogen atom) | 4.872 |
| C-H | COC(=O)c1c[c]cc(C2CC2)c1 + [H] (hydrogen atom) | 4.890 |
| C-H | COC(=O)c1[c]c(C2CC2)ccc1 + [H] (hydrogen atom) | 4.907 |
| C-C | COC(=O)c1c[c]ccc1 + [CH]1CC1 | 4.907 |
| C-H | COC(=O)c1[c]ccc(C2CC2)c1 + [H] (hydrogen atom) | 4.955 |

CCOC1(NO)CCCSC1C#Cc1cccnc1:

| bond | radicals formed | bond dissociation enthalpy (eV) |
| --- | --- | --- |
| N-O | CCOC1([NH])CCCSC1C#Cc1cccnc1 + [OH] (hydroxyl radical) | 2.765 |
| C-N | CCO[C]1CCCSC1C#Cc1cccnc1 + [NH]O | 3.091 |
| O-H | CCOC1(N[O])CCCSC1C#Cc1cccnc1 + [H] (hydrogen atom) | 3.333 |
| N-H | CCOC1([N]O)CCCSC1C#Cc1cccnc1 + [H] (hydrogen atom) | 3.707 |
| C-O | CC[O] + ON[C]1CCCSC1C#Cc1cccnc1 | 3.716 |
| C-H | CCOC1(NO)CCCS[C]1C#Cc1cccnc1 + [H] (hydrogen atom) | 3.719 |
| C-O | [CH2]C (ethyl radical) + [O]C1(NO)CCCSC1C#Cc1cccnc1 | 3.752 |
| C-C | [CH3] (methyl radical) + [CH2]OC1(NO)CCCSC1C#Cc1cccnc1 | 3.796 |
| C-H | CCOC1(NO)CC[CH]SC1C#Cc1cccnc1 + [H] (hydrogen atom) | 4.111 |
| C-H | C[CH]OC1(NO)CCCSC1C#Cc1cccnc1 + [H] (hydrogen atom) | 4.117 |
| C-H | CCOC1(NO)C[CH]CSC1C#Cc1cccnc1 + [H] (hydrogen atom) | 4.248 |
| C-H | CCOC1(NO)[CH]CCSC1C#Cc1cccnc1 + [H] (hydrogen atom) | 4.377 |
| C-H | CCOC1(NO)CCCSC1C#Cc1cc[c]nc1 + [H] (hydrogen atom) | 4.671 |
| C-H | CCOC1(NO)CCCSC1C#Cc1[c]nccc1 + [H] (hydrogen atom) | 4.690 |
| C-H | CCOC1(NO)CCCSC1C#Cc1c[c]cnc1 + [H] (hydrogen atom) | 4.907 |
| C-H | CCOC1(NO)CCCSC1C#Cc1[c]ccnc1 + [H] (hydrogen atom) | 4.913 |
| C-C | CCOC1(NO)[CH]SCCC1 + [C]#Cc1cccnc1 | 5.061 |
| C-C | [C]#CC1SCCCC1(NO)OCC + [c]1cccnc1 | 6.084 |